# Conformers (computed, gas phase, atoms numbered as in the SMILES, hydrogens last, ±0.1 kcal/mol)

## CN(C(=O)O)c1cc(/C(=N/c2ccccn2)NO)[nH]c1Cl

{"conformer": "1", "shape": "C1-N2-C3-O4 -3°; N2-C3-O5-H25 -180°; C1-N2-C6-C7 115°; C7-C8-C9-N10 -165°; C9-N10-C11-C12 -172°; hydrogen bond O18-H···N16 1.65 Å", "energy_above_the_lowest_kcal_per_mol": 0.00}
{"conformer": "2", "shape": "C1-N2-C3-O4 2°; N2-C3-O5-H25 179°; C1-N2-C6-C7 -120°; C7-C8-C9-N10 -170°; C9-N10-C11-C12 -172°; hydrogen bond O18-H···N16 1.67 Å", "energy_above_the_lowest_kcal_per_mol": 0.10}
{"conformer": "3", "shape": "C1-N2-C3-O4 177°; N2-C3-O5-H25 179°; C1-N2-C6-C7 -133°; C7-C8-C9-N10 164°; C9-N10-C11-C12 172°; hydrogen bond O18-H···N16 1.65 Å", "energy_above_the_lowest_kcal_per_mol": 0.37}
{"conformer": "4", "shape": "C1-N2-C3-O4 178°; N2-C3-O5-H25 -180°; C1-N2-C6-C7 -126°; C7-C8-C9-N10 -179°; C9-N10-C11-C12 178°; hydrogen bond N17-H···N16 1.87 Å", "energy_above_the_lowest_kcal_per_mol": 0.44}
{"conformer": "5", "shape": "C1-N2-C3-O4 -174°; N2-C3-O5-H25 179°; C1-N2-C6-C7 55°; C7-C8-C9-N10 178°; C9-N10-C11-C12 -178°; hydrogen bond N17-H···N16 1.86 Å", "energy_above_the_lowest_kcal_per_mol": 0.54}

## CN(C(=O)O)c1cc(/C(=N\c2ccccn2)NO)[nH]c1Cl

{"conformer": "1", "shape": "C1-N2-C3-O4 0°; N2-C3-O5-H25 180°; C1-N2-C6-C7 76°; C7-C8-C9-N10 154°; C9-N10-C11-C12 -147°; hydrogen bond O18-H···N10 1.86 Å; hydrogen bond N19-H···N16 1.82 Å", "energy_above_the_lowest_kcal_per_mol": 0.00}
{"conformer": "2", "shape": "C1-N2-C3-O4 178°; N2-C3-O5-H25 180°; C1-N2-C6-C7 -126°; C7-C8-C9-N10 154°; C9-N10-C11-C12 -146°; hydrogen bond O18-H···N10 1.87 Å; hydrogen bond N19-H···N16 1.83 Å", "energy_above_the_lowest_kcal_per_mol": 0.49}
{"conformer": "3", "shape": "C1-N2-C3-O4 1°; N2-C3-O5-H25 180°; C1-N2-C6-C7 -101°; C7-C8-C9-N10 -152°; C9-N10-C11-C12 155°; hydrogen bond O18-H···N10 1.86 Å; hydrogen bond N19-H···N16 1.78 Å", "energy_above_the_lowest_kcal_per_mol": 1.00}
{"conformer": "4", "shape": "C1-N2-C3-O4 -1°; N2-C3-O5-H25 -180°; C1-N2-C6-C7 89°; C7-C8-C9-N10 -147°; C9-N10-C11-C12 150°; hydrogen bond O18-H···N10 1.87 Å; hydrogen bond N19-H···N16 1.81 Å", "energy_above_the_lowest_kcal_per_mol": 1.50}
{"conformer": "5", "shape": "C1-N2-C3-O4 176°; N2-C3-O5-H25 -179°; C1-N2-C6-C7 -65°; C7-C8-C9-N10 -148°; C9-N10-C11-C12 149°; hydrogen bond O18-H···N10 1.87 Å; hydrogen bond N19-H···N16 1.81 Å", "energy_above_the_lowest_kcal_per_mol": 2.26}